Conformers (computed, gas phase, atoms numbered as in the SMILES, hydrogens last, ±0.1 kcal/mol):

FC[C@@H]1O[C@@H]1Cc1ccccc1:

| conformer | shape | relative energy (kcal/mol) |
| --- | --- | --- |
| 1 | F1-C2-C3-O4 166°; O4-C5-C6-C7 -170°; C5-C6-C7-C8 75° | 0.00 |
| 2 | F1-C2-C3-O4 -85°; O4-C5-C6-C7 -162°; C5-C6-C7-C8 99° | 0.46 |
| 3 | F1-C2-C3-O4 161°; O4-C5-C6-C7 80°; C5-C6-C7-C8 113° | 0.49 |
| 4 | F1-C2-C3-O4 49°; O4-C5-C6-C7 -158°; C5-C6-C7-C8 -83° | 1.24 |

FC(F)(F)Oc1nnc(CCS[C@@H]2C[C@@H]3COC[C@@H]3CCCS2)o1:

| conformer | shape | relative energy (kcal/mol) |
| --- | --- | --- |
| 1 | F1-C2-O5-C6 61°; C2-O5-C6-N7 -2°; N8-C9-C10-C11 78°; C9-C10-C11-S12 51°; C10-C11-S12-C13 59° | 0.00 |
| 2 | F1-C2-O5-C6 61°; C2-O5-C6-N7 4°; N8-C9-C10-C11 118°; C9-C10-C11-S12 179°; C10-C11-S12-C13 71° | 0.65 |
| 3 | F1-C2-O5-C6 61°; C2-O5-C6-N7 -1°; N8-C9-C10-C11 -117°; C9-C10-C11-S12 177°; C10-C11-S12-C13 -179° | 1.53 |
| 4 | F1-C2-O5-C6 45°; C2-O5-C6-N7 -125°; N8-C9-C10-C11 -2°; C9-C10-C11-S12 -180°; C10-C11-S12-C13 -101° | 2.21 |
| 5 | F1-C2-O5-C6 -179°; C2-O5-C6-N7 -6°; N8-C9-C10-C11 -3°; C9-C10-C11-S12 178°; C10-C11-S12-C13 -167° | 2.89 |

FC(F)(F)Oc1nnc(CCS[C@@H]2C[C@@H]3COC[C@H]3CCCS2)o1:

| conformer | shape | relative energy (kcal/mol) |
| --- | --- | --- |
| 1 | F1-C2-O5-C6 -61°; C2-O5-C6-N7 -3°; N8-C9-C10-C11 -115°; C9-C10-C11-S12 46°; C10-C11-S12-C13 51° | 0.00 |
| 2 | F1-C2-O5-C6 178°; C2-O5-C6-N7 1°; N8-C9-C10-C11 -118°; C9-C10-C11-S12 71°; C10-C11-S12-C13 -75° | 1.20 |
| 3 | F1-C2-O5-C6 -75°; C2-O5-C6-N7 -137°; N8-C9-C10-C11 77°; C9-C10-C11-S12 49°; C10-C11-S12-C13 56° | 2.08 |
| 4 | F1-C2-O5-C6 76°; C2-O5-C6-N7 131°; N8-C9-C10-C11 115°; C9-C10-C11-S12 -177°; C10-C11-S12-C13 68° | 3.32 |
| 5 | F1-C2-O5-C6 62°; C2-O5-C6-N7 -3°; N8-C9-C10-C11 124°; C9-C10-C11-S12 -60°; C10-C11-S12-C13 -179° | 4.02 |